Conformers of CC(=O)C[C@H](C)OC(=O)CC(=O)O, computed (isolated molecules, atoms numbered as in the SMILES, hydrogens last, ±0.1 kcal/mol)

conformer	shape	relative energy (kcal/mol)
1	C1-C2-C4-C5 -171°; C2-C4-C5-C6 -174°; C4-C5-O7-C8 -147°; C5-O7-C8-O9 -6°; O7-C8-C10-C11 158°; hydrogen bond O13-H···O9 1.76 Å	0.00
2	C1-C2-C4-C5 47°; C2-C4-C5-C6 177°; C4-C5-O7-C8 -154°; C5-O7-C8-O9 -4°; O7-C8-C10-C11 -78°	0.77
3	C1-C2-C4-C5 54°; C2-C4-C5-C6 176°; C4-C5-O7-C8 -137°; C5-O7-C8-O9 -6°; O7-C8-C10-C11 -42°	0.93
4	C1-C2-C4-C5 -164°; C2-C4-C5-C6 -175°; C4-C5-O7-C8 -152°; C5-O7-C8-O9 -3°; O7-C8-C10-C11 46°	1.30
5	C1-C2-C4-C5 179°; C2-C4-C5-C6 -73°; C4-C5-O7-C8 -79°; C5-O7-C8-O9 3°; O7-C8-C10-C11 41°	1.59